# Conformers (computed, isolated molecules, atoms numbered as in the SMILES, hydrogens last, ±0.4 kJ/mol)

## CC[C@H]1C[C@H](C(=O)[C@H]2C[C@H]2CO)CC[C@H]1C

{"conformer": "1", "shape": "C1-C2-C3-C4 52°; C4-C5-C6-O7 -27°; C5-C6-C8-C9 177°; C9-C10-C11-O12 142°; C10-C11-O12-H32 178°; C2 on C3 axial; C6 on C5 equatorial; C16 on C15 equatorial", "energy_above_the_lowest_kj_per_mol": 0.00}
{"conformer": "2", "shape": "C1-C2-C3-C4 178°; C4-C5-C6-O7 -119°; C5-C6-C8-C9 161°; C9-C10-C11-O12 153°; C10-C11-O12-H32 66°; C2 on C3 equatorial; C6 on C5 axial; C16 on C15 axial", "energy_above_the_lowest_kj_per_mol": 1.99}
{"conformer": "3", "shape": "C1-C2-C3-C4 135°; C4-C5-C6-O7 -16°; C5-C6-C8-C9 143°; C9-C10-C11-O12 4°; C10-C11-O12-H32 67°; C2 on C3 axial; C6 on C5 equatorial; C16 on C15 equatorial; hydrogen bond O12-H···O7 1.88 Å", "energy_above_the_lowest_kj_per_mol": 2.82}
{"conformer": "4", "shape": "C1-C2-C3-C4 55°; C4-C5-C6-O7 -124°; C5-C6-C8-C9 63°; C9-C10-C11-O12 150°; C10-C11-O12-H32 -65°; C2 on C3 axial; C6 on C5 equatorial; C16 on C15 equatorial; hydrogen bond O12-H···O7 2.02 Å", "energy_above_the_lowest_kj_per_mol": 5.60}

## CC[C@H]1C[C@H](C(=O)[C@H]2C[C@@H]2CO)CC[C@H]1C

{"conformer": "1", "shape": "C1-C2-C3-C4 56°; C4-C5-C6-O7 -108°; C5-C6-C8-C9 152°; C9-C10-C11-O12 -152°; C10-C11-O12-H32 50°; C2 on C3 axial; C6 on C5 equatorial; C16 on C15 equatorial", "energy_above_the_lowest_kj_per_mol": 0.00}
{"conformer": "2", "shape": "C1-C2-C3-C4 55°; C4-C5-C6-O7 -105°; C5-C6-C8-C9 153°; C9-C10-C11-O12 85°; C10-C11-O12-H32 -51°; C2 on C3 axial; C6 on C5 equatorial; C16 on C15 equatorial", "energy_above_the_lowest_kj_per_mol": 0.94}
{"conformer": "3", "shape": "C1-C2-C3-C4 55°; C4-C5-C6-O7 -108°; C5-C6-C8-C9 149°; C9-C10-C11-O12 -34°; C10-C11-O12-H32 178°; C2 on C3 axial; C6 on C5 equatorial; C16 on C15 equatorial", "energy_above_the_lowest_kj_per_mol": 1.91}
{"conformer": "4", "shape": "C1-C2-C3-C4 54°; C4-C5-C6-O7 -16°; C5-C6-C8-C9 148°; C9-C10-C11-O12 -151°; C10-C11-O12-H32 52°; C2 on C3 axial; C6 on C5 equatorial; C16 on C15 equatorial", "energy_above_the_lowest_kj_per_mol": 2.24}

## CC[C@H]1C[C@@H](C(=O)[C@@H]2C[C@H]2CO)CC[C@H]1C

{"conformer": "1", "shape": "C1-C2-C3-C4 178°; C4-C5-C6-O7 17°; C5-C6-C8-C9 -149°; C9-C10-C11-O12 -86°; C10-C11-O12-H32 51°; C2 on C3 equatorial; C6 on C5 equatorial; C16 on C15 axial", "energy_above_the_lowest_kj_per_mol": 0.00}
{"conformer": "2", "shape": "C1-C2-C3-C4 177°; C4-C5-C6-O7 104°; C5-C6-C8-C9 -150°; C9-C10-C11-O12 -80°; C10-C11-O12-H32 -60°; C2 on C3 equatorial; C6 on C5 equatorial; C16 on C15 axial", "energy_above_the_lowest_kj_per_mol": 2.24}
{"conformer": "3", "shape": "C1-C2-C3-C4 178°; C4-C5-C6-O7 17°; C5-C6-C8-C9 -142°; C9-C10-C11-O12 -80°; C10-C11-O12-H32 -58°; C2 on C3 equatorial; C6 on C5 equatorial; C16 on C15 axial", "energy_above_the_lowest_kj_per_mol": 2.63}
{"conformer": "4", "shape": "C1-C2-C3-C4 71°; C4-C5-C6-O7 16°; C5-C6-C8-C9 -144°; C9-C10-C11-O12 -79°; C10-C11-O12-H32 -60°; C2 on C3 equatorial; C6 on C5 equatorial; C16 on C15 axial", "energy_above_the_lowest_kj_per_mol": 3.90}
{"conformer": "5", "shape": "C1-C2-C3-C4 70°; C4-C5-C6-O7 -118°; C5-C6-C8-C9 -154°; C9-C10-C11-O12 34°; C10-C11-O12-H32 -179°; C2 on C3 equatorial; C6 on C5 equatorial; C16 on C15 axial", "energy_above_the_lowest_kj_per_mol": 5.05}

## CP(C)[C@H](O)C(=O)Cc1ccccc1

{"conformer": "1", "shape": "C1-P2-C4-O5 -44°; P2-C4-O5-H22 -122°; P2-C4-C6-O7 122°; C4-C6-C8-C9 104°; C6-C8-C9-C10 62°; hydrogen bond O5-H···O7 1.96 Å", "energy_above_the_lowest_kj_per_mol": 0.00}
{"conformer": "2", "shape": "C1-P2-C4-O5 53°; P2-C4-O5-H22 -117°; P2-C4-C6-O7 117°; C4-C6-C8-C9 -56°; C6-C8-C9-C10 -72°; hydrogen bond O5-H···O7 1.97 Å", "energy_above_the_lowest_kj_per_mol": 1.19}
{"conformer": "3", "shape": "C1-P2-C4-O5 54°; P2-C4-O5-H22 -119°; P2-C4-C6-O7 119°; C4-C6-C8-C9 -160°; C6-C8-C9-C10 104°; hydrogen bond O5-H···O7 1.97 Å", "energy_above_the_lowest_kj_per_mol": 7.59}
{"conformer": "4", "shape": "C1-P2-C4-O5 -53°; P2-C4-O5-H22 -114°; P2-C4-C6-O7 111°; C4-C6-C8-C9 -66°; C6-C8-C9-C10 127°; hydrogen bond O5-H···O7 1.95 Å", "energy_above_the_lowest_kj_per_mol": 14.82}

## CO[C@](C)(CCl)N1C[C@H](C(C)=O)[C@H]1[C@@H](N)C=O

{"conformer": "1", "shape": "C1-O2-C3-C4 -47°; O2-C3-C5-Cl6 73°; O2-C3-N7-C8 -179°; C8-C9-C10-C11 160°; C9-C13-C14-N15 -72°", "energy_above_the_lowest_kj_per_mol": 0.00}
{"conformer": "2", "shape": "C1-O2-C3-C4 -49°; O2-C3-C5-Cl6 -39°; O2-C3-N7-C8 -176°; C8-C9-C10-C11 171°; C9-C13-C14-N15 49°", "energy_above_the_lowest_kj_per_mol": 1.02}
{"conformer": "3", "shape": "C1-O2-C3-C4 67°; O2-C3-C5-Cl6 -51°; O2-C3-N7-C8 46°; C8-C9-C10-C11 63°; C9-C13-C14-N15 59°", "energy_above_the_lowest_kj_per_mol": 2.02}
{"conformer": "4", "shape": "C1-O2-C3-C4 173°; O2-C3-C5-Cl6 54°; O2-C3-N7-C8 -58°; C8-C9-C10-C11 79°; C9-C13-C14-N15 56°", "energy_above_the_lowest_kj_per_mol": 3.30}
{"conformer": "5", "shape": "C1-O2-C3-C4 43°; O2-C3-C5-Cl6 180°; O2-C3-N7-C8 49°; C8-C9-C10-C11 -21°; C9-C13-C14-N15 -72°", "energy_above_the_lowest_kj_per_mol": 6.01}

## c1ccc2cc(CNc3nc[nH]c3NC3CCCCC3)ccc2c1

{"conformer": "1", "shape": "C5-C6-C7-N8 -90°; C6-C7-N8-C9 -68°; C7-N8-C9-N10 -47°; N12-C13-N14-C15 78°; C13-N14-C15-C16 -53°; N14 on C15 equatorial", "energy_above_the_lowest_kj_per_mol": 0.00}
{"conformer": "2", "shape": "C5-C6-C7-N8 -33°; C6-C7-N8-C9 -94°; C7-N8-C9-N10 -125°; N12-C13-N14-C15 -72°; C13-N14-C15-C16 -175°; N14 on C15 equatorial", "energy_above_the_lowest_kj_per_mol": 5.22}
{"conformer": "3", "shape": "C5-C6-C7-N8 -15°; C6-C7-N8-C9 -74°; C7-N8-C9-N10 -16°; N12-C13-N14-C15 118°; C13-N14-C15-C16 -65°; N14 on C15 axial", "energy_above_the_lowest_kj_per_mol": 16.34}
{"conformer": "4", "shape": "C5-C6-C7-N8 -20°; C6-C7-N8-C9 -71°; C7-N8-C9-N10 -33°; N12-C13-N14-C15 -92°; C13-N14-C15-C16 -60°; N14 on C15 equatorial", "energy_above_the_lowest_kj_per_mol": 16.56}
{"conformer": "5", "shape": "C5-C6-C7-N8 -99°; C6-C7-N8-C9 -74°; C7-N8-C9-N10 -42°; N12-C13-N14-C15 -82°; C13-N14-C15-C16 -176°; N14 on C15 axial", "energy_above_the_lowest_kj_per_mol": 19.73}